Computed geometry (isolated molecules, Å, at the energy minimum)

12
C3H4Cl2O3
H 0.086 0.899 2.479
Cl -1.990 0.593 -2.280
O 0.906 1.263 2.121
C -0.979 -0.726 -1.673
O 0.144 -0.224 -0.978
C -0.063 0.073 0.312
Cl 2.155 -0.945 1.339
H -1.590 -1.339 -1.020
C 1.202 0.559 0.992
O -1.105 -0.036 0.897
H 1.825 1.153 0.334
H -0.592 -1.271 -2.522

Structure: O=C(OCCl)[C@@H](O)Cl

13
C3H5ClO3S
H -0.834 1.940 0.108
H 1.802 -1.578 0.139
H -2.103 -0.720 1.490
C 2.142 -0.550 0.099
O -2.183 0.863 -0.949
H 2.867 -0.315 0.865
C -0.109 -0.054 -0.236
O -0.286 -1.079 -0.839
S -1.849 0.573 1.732
H -2.200 -0.049 -1.265
O 1.065 0.342 0.284
C -1.223 0.927 0.050
Cl 2.911 -0.299 -1.477

Structure: O=C(OCCl)[C@@H](O)S

14
C3H4ClNO5
H 1.512 0.208 1.347
O -0.752 -0.720 0.466
C 0.227 -0.308 -0.345
C 1.212 0.603 0.381
Cl -1.222 -3.224 -0.182
O 0.341 -0.566 -1.509
H 2.007 0.812 -1.322
C -1.741 -1.536 -0.137
O 0.191 2.623 -0.220
O 0.064 2.022 1.869
H -1.927 -1.216 -1.155
H -2.615 -1.463 0.495
O 2.284 0.891 -0.400
N 0.418 1.876 0.714

Structure: O=C(OCCl)[C@@H](O)[N+](=O)[O-]